## Conformers, computed (isolated molecules, atoms numbered as in the SMILES, hydrogens last, from a machine-learned potential, ±0.4 kJ/mol)

### N[C@H](NO)c1nocc1C(=O)Oc1nc(F)ccc1Br

conformer	shape	ΔE (kJ/mol)
1	H21-N1-C2-N3 -54°; N1-C2-N3-O4 -77°; C2-N3-O4-H25 112°; N1-C2-C5-N6 -134°; C8-C9-C10-O11 167°; hydrogen bond N1-H···O11 2.04 Å	0.00
2	H21-N1-C2-N3 76°; N1-C2-N3-O4 56°; C2-N3-O4-H25 -44°; N1-C2-C5-N6 -117°; C8-C9-C10-O11 173°; hydrogen bond O4-H···N1 2.16 Å	0.95
3	H21-N1-C2-N3 -69°; N1-C2-N3-O4 68°; C2-N3-O4-H25 -123°; N1-C2-C5-N6 -131°; C8-C9-C10-O11 177°; hydrogen bond N1-H···O11 2.10 Å	2.01
4	H21-N1-C2-N3 -51°; N1-C2-N3-O4 57°; C2-N3-O4-H25 118°; N1-C2-C5-N6 32°; C8-C9-C10-O11 -172°	3.41
5	H21-N1-C2-N3 -61°; N1-C2-N3-O4 56°; C2-N3-O4-H25 123°; N1-C2-C5-N6 -116°; C8-C9-C10-O11 3°	4.83

### CC(=O)ON1CC[C@H](CN)CC1=O

conformer	shape	ΔE (kJ/mol)
1	C1-C2-O4-N5 171°; C2-O4-N5-C6 122°; C7-C8-C9-N10 64°; C8-C9-N10-H24 -169°	0.00
2	C1-C2-O4-N5 -172°; C2-O4-N5-C6 -119°; C7-C8-C9-N10 56°; C8-C9-N10-H24 66°	1.40
3	C1-C2-O4-N5 171°; C2-O4-N5-C6 123°; C7-C8-C9-N10 178°; C8-C9-N10-H24 -56°	3.02
4	C1-C2-O4-N5 -169°; C2-O4-N5-C6 -120°; C7-C8-C9-N10 170°; C8-C9-N10-H24 -73°	4.85
5	C1-C2-O4-N5 171°; C2-O4-N5-C6 125°; C7-C8-C9-N10 -61°; C8-C9-N10-H24 59°	5.01

### CCS(=O)(=O)NCC(C)(C)C

conformer	shape	ΔE (kJ/mol)
1	C1-C2-S3-O4 53°; C2-S3-N6-C7 108°; S3-N6-C7-C8 101°; N6-C7-C8-C9 179°	0.00
2	C1-C2-S3-O4 -176°; C2-S3-N6-C7 -65°; S3-N6-C7-C8 -137°; N6-C7-C8-C9 62°	0.20
3	C1-C2-S3-O4 46°; C2-S3-N6-C7 -92°; S3-N6-C7-C8 163°; N6-C7-C8-C9 60°	0.52
4	C1-C2-S3-O4 52°; C2-S3-N6-C7 109°; S3-N6-C7-C8 -163°; N6-C7-C8-C9 63°	1.51
5	C1-C2-S3-O4 -72°; C2-S3-N6-C7 -94°; S3-N6-C7-C8 160°; N6-C7-C8-C9 -63°	2.01

### C[Si](C)(C)COS(=O)(=O)O

conformer	shape	ΔE (kJ/mol)
1	C1-Si2-C5-O6 -179°; Si2-C5-O6-S7 -176°; C5-O6-S7-O8 41°; O6-S7-O10-H22 -85°	0.00
2	C1-Si2-C5-O6 179°; Si2-C5-O6-S7 -179°; C5-O6-S7-O8 40°; O6-S7-O10-H22 -85°	0.08
3	C1-Si2-C5-O6 -59°; Si2-C5-O6-S7 -178°; C5-O6-S7-O8 -67°; O6-S7-O10-H22 87°	5.47
4	C1-Si2-C5-O6 -136°; Si2-C5-O6-S7 -83°; C5-O6-S7-O8 176°; O6-S7-O10-H22 -82°	5.66

### N#Cc1cc(OC(=O)c2ccnnc2)ccc1[N+](=O)[O-]

conformer	shape	ΔE (kJ/mol)
1	C4-C5-O6-C7 -132°; C5-O6-C7-O8 0°; O6-C7-C9-C10 -179°; C16-C17-N18-O19 -5°	0.00
2	C4-C5-O6-C7 -55°; C5-O6-C7-O8 -2°; O6-C7-C9-C10 177°; C16-C17-N18-O19 -10°	0.30
3	C4-C5-O6-C7 126°; C5-O6-C7-O8 -1°; O6-C7-C9-C10 -2°; C16-C17-N18-O19 6°	0.64
4	C4-C5-O6-C7 58°; C5-O6-C7-O8 1°; O6-C7-C9-C10 4°; C16-C17-N18-O19 -9°	1.55

### CS(=O)(=O)c1cccc(C(=O)NCN)c1

conformer	shape	ΔE (kJ/mol)
1	C1-S2-C5-C6 86°; C8-C9-C10-O11 -23°; C9-C10-N12-C13 -178°; C10-N12-C13-N14 -71°; N12-C13-N14-H25 -57°	0.00
2	C1-S2-C5-C6 -80°; C8-C9-C10-O11 -4°; C9-C10-N12-C13 180°; C10-N12-C13-N14 68°; N12-C13-N14-H25 -62°	1.59
3	C1-S2-C5-C6 -99°; C8-C9-C10-O11 154°; C9-C10-N12-C13 -177°; C10-N12-C13-N14 67°; N12-C13-N14-H25 59°	2.95
4	C1-S2-C5-C6 -88°; C8-C9-C10-O11 21°; C9-C10-N12-C13 176°; C10-N12-C13-N14 168°; N12-C13-N14-H25 157°	7.95